Reaction enthalpies from bond strengths (computed, isolated molecules, 298.15 K, bond dissociation enthalpies in kcal/mol, ±0.5 kcal/mol):

CC(C)c1ccc(CO)nn1 + ammonia, N -> methylamine, CN + CCc1ccc(CO)nn1
Broken: C-C in CC(C)c1ccc(CO)nn1 77.7, N-H in ammonia, N 107.2
Formed: C-N in methylamine, CN 84.2, C-H in CCc1ccc(CO)nn1 88.4
ΔH = 184.9 - 172.6 = 12.3 kcal/mol

COc1ccccc1N + chlorine, ClCl -> hydrogen chloride, Cl + Nc1ccccc1OCCl
Broken: H-C in COc1ccccc1N 97.5, Cl-Cl in chlorine, ClCl 57.8
Formed: H-Cl in hydrogen chloride, Cl 103.0, C-Cl in Nc1ccccc1OCCl 82.2
ΔH = 155.3 - 185.2 = -29.9 kcal/mol